Bond dissociation enthalpies (computed, gas phase, 298.15 K, machine-learned potential, ±2 kJ/mol):

C#CCNC(=O)NCSC

bond: radicals formed | bond dissociation enthalpy (kJ/mol)
C-S: C#CCNC(=O)N[CH2] + C[S] | 284
C-S: C#CCNC(=O)NC[S] + [CH3] | 314
C-N: C#C[CH2] + CSCNC([NH])=O | 325
C-H: C#C[CH]NC(=O)NCSC + [H] | 348
C-N: C#CCNC([NH])=O + [CH2]SC | 354
C-H: C#CCNC(=O)N[CH]SC + [H] | 386
C-N: C#CC[NH] + CSCN[C]=O | 394
C-H: C#CCNC(=O)NCS[CH2] + [H] | 395
C-N: C#CCN[C]=O + CSC[NH] | 396
N-H: C#CCNC(=O)[N]CSC + [H] | 427
N-H: C#CC[N]C(=O)NCSC + [H] | 429
C-C: [C]#C + [CH2]NC(=O)NCSC | 487
C-H: [C]#CCNC(=O)NCSC + [H] | 557

CC(=O)C(C)CCO

C-C: CC(=O)[CH]CCO + [CH3] | 338
C-C: C[CH]C(C)=O + [CH2]CO | 341
C-C: C[C]=O + C[CH]CCO | 348
C-C: [CH3] + CC([C]=O)CCO | 357
C-H: C[C](CCO)C(C)=O + [H] | 369
C-C: [CH2]C(C)C(C)=O + [CH2]O | 372
C-H: CC(=O)C(C)C[CH]O + [H] | 394
C-O: [CH2]CC(C)C(C)=O + [OH] | 401
C-H: [CH2]C(=O)C(C)CCO + [H] | 405
C-H: CC(=O)C(C)[CH]CO + [H] | 417
C-H: [CH2]C(CCO)C(C)=O + [H] | 424
O-H: CC(=O)C(C)CC[O] + [H] | 442

N#CCC(=O)C=CCF

C-C: [CH2]C#N + O=[C]C=CCF | 311
C-H: N#CCC(=O)C=C[CH]F + [H] | 336
C-H: N#C[CH]C(=O)C=CCF + [H] | 371
C-F: [CH2]C=CC(=O)CC#N + [F] | 390
C-C: N#CC[C]=O + [CH]=CCF | 414
C-C: [CH]=CC(=O)CC#N + [CH2]F | 429
C-H: N#CCC(=O)C=[C]CF + [H] | 458
C-H: N#CCC(=O)[C]=CCF + [H] | 459
C-C: [C]#N + [CH2]C(=O)C=CCF | 466